Electron affinities of radicals (computed, isolated molecules, 298.15 K, machine-learned potential, ±0.5 kcal/mol)

radical: anion, electron affinity (kcal/mol)
- [CH2]C(=O)OC(C)C(=O)O: [CH2-]C(=O)OC(C)C(=O)O, 63.3
- C[C](OC(C)=O)C(=O)O: CC(=O)O[C-](C)C(=O)O, 44.0
- CC(=O)OC(C)C([O])=O: CC(=O)OC(C)C(=O)[O-], 87.1
- CC(=O)O[C](CB(O)O)C(=O)O: CC(=O)O[C-](CB(O)O)C(=O)O, 45.5
- CC(=O)OC(CB([O])O)C(=O)O: CC(=O)OC(CB([O-])O)C(=O)O, 70.5
- CC(=O)OC(CB(O)O)C([O])=O: CC(=O)OC(CB(O)O)C(=O)[O-], 99.1